Computed forces (±0.2 kcal/mol/Å), one bond to hydrogen stretched or pressed. Atoms in the order of the SMILES, hydrogens last

molecule,bond,relaxed length (Å),length (Å),"force on H, away from its neighbour (kcal/mol/Å)",energy above the relaxed shape (kcal/mol)
C=CC(=C)/C=C\CCO,C8–H20,1.088,1.196,-60.6,3.6
CC(=O)NCC(O)(O)C#N,O7–H17,0.962,1.059,-82.1,4.5
COC[C@](O)(C#N)Cc1ccc(C(F)(F)F)cc1,O5–H24,0.964,1.060,-79.4,4.3
CC(C)/C=C\C(=O)Cc1ccc(N)cc1,C15–H32,1.084,1.408,-108.3,23.8